# Bond lengths and angles of C=COC[C@]1(C(N)=O)SO[C@@H]2CCCOCC[C@H]21 (calculated, gas phase, atoms numbered as in the SMILES, hydrogens last)

bond	length (Å)
C1=C2	1.334
C2-O3	1.353
O3-C4	1.411
C4-C5	1.520
C5-C6	1.531
C6-N7	1.352
C6=O8	1.216
C5-S9	1.817
S9-O10	1.653
O10-C11	1.441
C11-C12	1.523
C12-C13	1.525
C13-C14	1.519
C14-O15	1.416
O15-C16	1.419
C16-C17	1.519
C17-C18	1.530
C18-C5	1.566
C18-C11	1.551
C1-H19	1.078
C1-H20	1.078
C2-H21	1.080
C4-H22	1.093
C4-H23	1.094
N7-H24	1.005
N7-H25	1.004
C11-H26	1.090
C12-H27	1.092
C12-H28	1.092
C13-H29	1.091
C13-H30	1.092
C14-H31	1.096
C14-H32	1.090
C16-H33	1.092
C16-H34	1.093
C17-H35	1.093
C17-H36	1.092
C18-H37	1.094

angle	value (degrees)
C1-C2-O3	127.6
C2-O3-C4	115.9
O3-C4-C5	108.2
C4-C5-C6	108.4
C4-C5-S9	110.1
C4-C5-C18	108.6
C6-C5-S9	113.5
C6-C5-C18	112.5
S9-C5-C18	103.5
C5-C6-N7	116.7
C5-C6-O8	120.2
N7-C6-O8	123.1
C5-S9-O10	91.2
S9-O10-C11	107.9